Interaction energies, calculated (isolated molecules, molecules kept rigid in the shapes that they have in contact, zero with the same shapes far apart, ±0.1 kcal/mol)

C[C@@H](Br)C#N and CN, C···N:

distance (Å)  interaction energy (kcal/mol)
2.65          -3.5
2.85          -5.5
3.05          -5.9
3.25          -5.7
3.45          -5.1
3.75          -4.1
4.05          -3.2
4.55          -2.1
5.05          -1.4
6.05          -0.7
7.05          -0.4
9.05          -0.2

NC=C=CCN and COC, H···O:

distance (Å)  interaction energy (kcal/mol)
1.69          -1.7
1.89          -4.4
2.09          -5.0
2.29          -4.7
2.49          -4.1
2.79          -3.1
3.09          -2.3
3.59          -1.4
4.09          -0.9
5.09          -0.4
6.09          -0.2
8.09          -0.1

c1cc[nH]c1 and c1ccsc1, N···S:

distance (Å)  interaction energy (kcal/mol)
3.19          -2.4
3.39          -4.1
3.59          -4.5
3.79          -4.3
3.99          -3.8
4.29          -3.0
4.59          -2.3
5.09          -1.5
5.59          -0.9
6.59          -0.4
7.59          -0.2
9.59          -0.1

F/C=C/C1CC1 and CC(=O)O, F···H:

distance (Å)  interaction energy (kcal/mol)
1.51          -1.1
1.71          -4.8
1.91          -5.6
2.11          -5.2
2.31          -4.5
2.61          -3.4
2.91          -2.5
3.41          -1.5
3.91          -0.9
4.91          -0.4
5.91          -0.2
7.91          -0.1

CS[C@@H](O)CCl and CC=O, H···O:

distance (Å)  interaction energy (kcal/mol)
1.49          -3.5
1.69          -7.7
1.89          -8.6
2.09          -8.1
2.29          -7.1
2.59          -5.5
2.89          -4.2
3.39          -2.6
3.89          -1.6
4.89          -0.7
5.89          -0.3
7.89          -0.1

NC(N)=[NH2+] and O, H···O:

distance (Å)  interaction energy (kcal/mol)
1.60          -12.9
1.80          -16.7
2.00          -17.6
2.20          -17.1
2.40          -15.9
2.70          -13.8
3.00          -11.6
3.50          -8.7
4.00          -6.7
5.00          -4.2
6.00          -2.8
8.00          -1.6